# Effects of one substituent (calculated, gas phase, 298.15 K, machine-learned potential, ±2 kJ/mol)

## Bond dissociation enthalpy

{"substituent": "hydroxy", "molecule": "NC(=O)CO[SiH2]O", "product": "NC(=O)[CH]O[SiH2]O + [H]", "bond_dissociation_enthalpy_kj_per_mol": 358}
{"substituent": "silyl", "molecule": "NC(=O)CO[SiH2][SiH3]", "product": "NC(=O)[CH]O[SiH2][SiH3] + [H]", "bond_dissociation_enthalpy_kj_per_mol": 358}
{"substituent": "formyl", "molecule": "NC(=O)CO[SiH2]C=O", "product": "NC(=O)[CH]O[SiH2]C=O + [H]", "bond_dissociation_enthalpy_kj_per_mol": 362}
{"substituent": "H", "molecule": "NC(=O)CO[SiH3]", "product": "NC(=O)[CH]O[SiH3] + [H]", "bond_dissociation_enthalpy_kj_per_mol": 364}
{"substituent": "allyl", "molecule": "C=CC[SiH2]OCC(N)=O", "product": "C=CC[SiH2]O[CH]C(N)=O + [H]", "bond_dissociation_enthalpy_kj_per_mol": 366}
{"substituent": "isopropenyl", "molecule": "C=C(C)[SiH2]OCC(N)=O", "product": "C=C(C)[SiH2]O[CH]C(N)=O + [H]", "bond_dissociation_enthalpy_kj_per_mol": 376}
{"substituent": "cyclopropyl", "molecule": "NC(=O)CO[SiH2]C1CC1", "product": "NC(=O)[CH]O[SiH2]C1CC1 + [H]", "bond_dissociation_enthalpy_kj_per_mol": 376}
{"substituent": "acetoxy", "molecule": "CC(=O)O[SiH2]OCC(N)=O", "product": "CC(=O)O[SiH2]O[CH]C(N)=O + [H]", "bond_dissociation_enthalpy_kj_per_mol": 383}

{"substituent": "carboxy", "molecule": "O=C(O)c1cccnc1OS(=O)(=O)O", "product": "O=C(O)c1cc[c]nc1OS(=O)(=O)O + [H]", "bond_dissociation_enthalpy_kj_per_mol": 459}
{"substituent": "dimethylamino", "molecule": "CN(C)c1cccnc1OS(=O)(=O)O", "product": "CN(C)c1cc[c]nc1OS(=O)(=O)O + [H]", "bond_dissociation_enthalpy_kj_per_mol": 462}
{"substituent": "H", "molecule": "2-sulfooxypyridine (O=S(=O)(O)Oc1ccccn1)", "product": "O=S(=O)(O)Oc1ccc[c]n1 + [H]", "bond_dissociation_enthalpy_kj_per_mol": 463}
{"substituent": "vinyl", "molecule": "C=Cc1cccnc1OS(=O)(=O)O", "product": "C=Cc1cc[c]nc1OS(=O)(=O)O + [H]", "bond_dissociation_enthalpy_kj_per_mol": 464}
{"substituent": "nitro", "molecule": "O=[N+]([O-])c1cccnc1OS(=O)(=O)O", "product": "O=[N+]([O-])c1cc[c]nc1OS(=O)(=O)O + [H]", "bond_dissociation_enthalpy_kj_per_mol": 464}
{"substituent": "benzyl", "molecule": "O=S(=O)(O)Oc1ncccc1Cc1ccccc1", "product": "O=S(=O)(O)Oc1n[c]ccc1Cc1ccccc1 + [H]", "bond_dissociation_enthalpy_kj_per_mol": 465}
{"substituent": "chloro", "molecule": "O=S(=O)(O)Oc1ncccc1Cl", "product": "O=S(=O)(O)Oc1n[c]ccc1Cl + [H]", "bond_dissociation_enthalpy_kj_per_mol": 465}
{"substituent": "acetamido", "molecule": "CC(=O)Nc1cccnc1OS(=O)(=O)O", "product": "CC(=O)Nc1cc[c]nc1OS(=O)(=O)O + [H]", "bond_dissociation_enthalpy_kj_per_mol": 468}

## Deprotonation enthalpy

{"substituent": "nitro", "molecule": "COC(=O)CN(C)C(=O)C[N+](=O)[O-]", "product": "COC(=O)CN(C)C(=O)[CH-][N+](=O)[O-]", "deprotonation_enthalpy_kj_per_mol": 1408}
{"substituent": "formyl", "molecule": "COC(=O)CN(C)C(=O)CC=O", "product": "COC(=O)CN(C)C(=O)[CH-]C=O", "deprotonation_enthalpy_kj_per_mol": 1433}
{"substituent": "cyano", "molecule": "COC(=O)CN(C)C(=O)CC#N", "product": "COC(=O)CN(C)C(=O)[CH-]C#N", "deprotonation_enthalpy_kj_per_mol": 1437}
{"substituent": "carbamoyl", "molecule": "COC(=O)CN(C)C(=O)CC(N)=O", "product": "COC(=O)CN(C)C(=O)[CH-]C(N)=O", "deprotonation_enthalpy_kj_per_mol": 1452}
{"substituent": "methoxycarbonyl", "molecule": "COC(=O)CC(=O)N(C)CC(=O)OC", "product": "COC(=O)[CH-]C(=O)N(C)CC(=O)OC", "deprotonation_enthalpy_kj_per_mol": 1454}
{"substituent": "acetyl", "molecule": "COC(=O)CN(C)C(=O)CC(C)=O", "product": "COC(=O)CN(C)C(=O)[CH-]C(C)=O", "deprotonation_enthalpy_kj_per_mol": 1454}
{"substituent": "ethynyl", "molecule": "C#CCC(=O)N(C)CC(=O)OC", "product": "C#C[CH-]C(=O)N(C)CC(=O)OC", "deprotonation_enthalpy_kj_per_mol": 1486}
{"substituent": "acetamido", "molecule": "COC(=O)CN(C)C(=O)CNC(C)=O", "product": "COC(=O)CN(C)C(=O)[CH-]NC(C)=O", "deprotonation_enthalpy_kj_per_mol": 1508}
{"substituent": "mercapto", "molecule": "COC(=O)CN(C)C(=O)CS", "product": "COC(=O)CN(C)C(=O)[CH-]S", "deprotonation_enthalpy_kj_per_mol": 1509}
{"substituent": "methylthio", "molecule": "COC(=O)CN(C)C(=O)CSC", "product": "COC(=O)CN(C)C(=O)[CH-]SC", "deprotonation_enthalpy_kj_per_mol": 1512}
{"substituent": "chloro", "molecule": "COC(=O)CN(C)C(=O)CCl", "product": "COC(=O)CN(C)C(=O)[CH-]Cl", "deprotonation_enthalpy_kj_per_mol": 1521}
{"substituent": "acetoxy", "molecule": "COC(=O)CN(C)C(=O)COC(C)=O", "product": "COC(=O)CN(C)C(=O)[CH-]OC(C)=O", "deprotonation_enthalpy_kj_per_mol": 1532}
{"substituent": "tert-butyl", "molecule": "COC(=O)CN(C)C(=O)CC(C)(C)C", "product": "COC(=O)CN(C)C(=O)[CH-]C(C)(C)C", "deprotonation_enthalpy_kj_per_mol": 1541}
{"substituent": "aminomethyl", "molecule": "COC(=O)CN(C)C(=O)CCN", "product": "COC(=O)CN(C)C(=O)[CH-]CN", "deprotonation_enthalpy_kj_per_mol": 1544}
{"substituent": "fluoro", "molecule": "COC(=O)CN(C)C(=O)CF", "product": "COC(=O)CN(C)C(=O)[CH-]F", "deprotonation_enthalpy_kj_per_mol": 1552}
{"substituent": "ethyl", "molecule": "CCCC(=O)N(C)CC(=O)OC", "product": "CC[CH-]C(=O)N(C)CC(=O)OC", "deprotonation_enthalpy_kj_per_mol": 1552}
{"substituent": "isopropyl", "molecule": "COC(=O)CN(C)C(=O)CC(C)C", "product": "COC(=O)CN(C)C(=O)[CH-]C(C)C", "deprotonation_enthalpy_kj_per_mol": 1554}
{"substituent": "methoxy", "molecule": "COCC(=O)N(C)CC(=O)OC", "product": "CO[CH-]C(=O)N(C)CC(=O)OC", "deprotonation_enthalpy_kj_per_mol": 1556}
{"substituent": "dimethylamino", "molecule": "COC(=O)CN(C)C(=O)CN(C)C", "product": "COC(=O)CN(C)C(=O)[CH-]N(C)C", "deprotonation_enthalpy_kj_per_mol": 1557}
{"substituent": "methyl", "molecule": "CCC(=O)N(C)CC(=O)OC", "product": "C[CH-]C(=O)N(C)CC(=O)OC", "deprotonation_enthalpy_kj_per_mol": 1564}